Bond dissociation enthalpies (calculated, isolated molecules, 298.15 K, machine-learned potential, ±2 kJ/mol)

CN(C)CNS(=O)(=O)CS:

| bond | radicals formed | bond dissociation enthalpy (kJ/mol) |
| --- | --- | --- |
| N-H | CN(C)C[N]S(=O)(=O)CS + [H] (hydrogen atom) | 439.6 |
| C-H | [CH2]N(C)CNS(=O)(=O)CS + [H] (hydrogen atom) | 402.8 |
| C-H | CN(C)CNS(=O)(=O)[CH]S + [H] (hydrogen atom) | 396.7 |
| C-H | CN(C)[CH]NS(=O)(=O)CS + [H] (hydrogen atom) | 387.7 |
| S-H | CN(C)CNS(=O)(=O)C[S] + [H] (hydrogen atom) | 370.5 |
| C-N | [CH2]N(C)C + [NH]S(=O)(=O)CS | 362.5 |
| C-N | [CH3] (methyl radical) + C[N]CNS(=O)(=O)CS | 332.2 |
| C-N | C[N]C + [CH2]NS(=O)(=O)CS | 331.3 |
| C-S | [CH2]S(=O)(=O)NCN(C)C + [SH] (sulfanyl radical) | 327.7 |
| N-S | CN(C)C[NH] + O=[S](=O)CS | 327.4 |
| C-S | CN(C)CN[S](=O)=O + [CH2]S | 289.8 |

O=C=CCc1ccc(C(F)(F)F)cc1:

| bond | radicals formed | bond dissociation enthalpy (kJ/mol) |
| --- | --- | --- |
| C-F | O=C=CCc1ccc([C](F)F)cc1 + [F] (fluorine atom) | 499.5 |
| C-H | O=C=CCc1c[c]c(C(F)(F)F)cc1 + [H] (hydrogen atom) | 476.7 |
| C-H | O=C=CCc1[c]cc(C(F)(F)F)cc1 + [H] (hydrogen atom) | 473.6 |
| C-C | O=C=CCc1cc[c]cc1 + F[C](F)F | 464.1 |
| C-H | O=C=[C]Cc1ccc(C(F)(F)F)cc1 + [H] (hydrogen atom) | 426.7 |
| C-C | [CH2]C=C=O + FC(F)(F)c1cc[c]cc1 | 382.7 |
| C-C | [CH]=C=O + [CH2]c1ccc(C(F)(F)F)cc1 | 332.4 |
| C-H | O=C=C[CH]c1ccc(C(F)(F)F)cc1 + [H] (hydrogen atom) | 331.8 |